Enthalpies of isomers, computed (isolated molecules, 298.15 K)

C14H16 (±3 kJ/mol):

isomer: ΔH relative to the lowest isomer listed (kJ/mol)
CC(C)(C)c1cccc2ccccc12: 0.0
C=C(C)/C=C/C=C/c1ccc(C)cc1: 124.8
C=Cc1cccc(/C=C/CC2CC2)c1: 203.4
C#Cc1cccc(/C=C/CC(C)C)c1: 214.8
C(#CCC1CC1)CCc1ccccc1: 261.4

C4H5FN2O2 (±1.7 kJ/mol):

O=C1NC(=O)[C@@H](CF)N1: 0.0
NC(=O)[C@@H]1NC(=O)[C@H]1F: 113.0
N#C[C@@H](N)C(=O)OCF: 148.4
O=[N+]([O-])/N=C/C=C/CF: 527.7

C6H8BrNO3 (±0.9 kJ/mol):

CC(=O)N[C@@H]1C[C@@H](Br)OC1=O: 0.0
CC(=O)N[C@@H]1C[C@H](Br)OC1=O: 7.0

C15H15NO4 (±4 kJ/mol):

COC(=O)CC(=O)Nc1ccc2cccc(OC)c2c1: 0.0
C=Cc1ccc(C(N)=O)c(COc2ccc(OC)o2)c1: 196.7

C9H10O3S (±2 kJ/mol):

COc1ccc(SC)cc1C(=O)O: 0.0
COC(=O)/C=C/OCc1cccs1: 98.2

C7H10 (±0.7 kJ/mol):

C=C/C=C/C=C/C: 0.0
C=C/C=C/C=C\C: 5.0
C=C/C=C\C=C\C: 6.2
C=C/C=C\C=C/C: 11.9